# Electron affinities of radicals, computed (isolated molecules, 298.15 K, machine-learned potential, ±2 kJ/mol)

radical: anion; electron affinity (kJ/mol)
C#C[C]1C(=O)NC(=O)C1CF: C#C[C-]1C(=O)NC(=O)C1CF; 248.5
C#CC1[C](CF)C(=O)NC1=O: C#CC1C(=O)NC(=O)[C-]1CF; 269.7
[C]#CC1C(=O)NC(=O)C1CF: [C-]#CC1C(=O)NC(=O)C1CF; 342.9
C#CC1C(=O)[N]C(=O)C1CF: C#CC1C(=O)[N-]C(=O)C1CF; 431.4